Calculated conformers (gas phase, atoms numbered as in the SMILES, hydrogens last, ±0.1 kcal/mol)

**OCC/C=C/C=C/C=C\F**

{"conformer": "1", "shape": "H11-O1-C2-C3 51°; O1-C2-C3-C4 -64°; C2-C3-C4-C5 108°; C4-C5-C6-C7 -179°; C6-C7-C8-C9 -179°", "energy_above_the_lowest_kcal_per_mol": 0.00}
{"conformer": "2", "shape": "H11-O1-C2-C3 178°; O1-C2-C3-C4 177°; C2-C3-C4-C5 116°; C4-C5-C6-C7 180°; C6-C7-C8-C9 180°", "energy_above_the_lowest_kcal_per_mol": 1.34}
{"conformer": "3", "shape": "H11-O1-C2-C3 50°; O1-C2-C3-C4 -66°; C2-C3-C4-C5 -14°; C4-C5-C6-C7 -180°; C6-C7-C8-C9 180°", "energy_above_the_lowest_kcal_per_mol": 1.39}
{"conformer": "4", "shape": "H11-O1-C2-C3 -72°; O1-C2-C3-C4 61°; C2-C3-C4-C5 111°; C4-C5-C6-C7 -180°; C6-C7-C8-C9 180°", "energy_above_the_lowest_kcal_per_mol": 1.40}
{"conformer": "5", "shape": "H11-O1-C2-C3 -68°; O1-C2-C3-C4 -62°; C2-C3-C4-C5 -126°; C4-C5-C6-C7 179°; C6-C7-C8-C9 180°", "energy_above_the_lowest_kcal_per_mol": 1.47}

**OCC/C=C/C=C\C=C/F**

{"conformer": "1", "shape": "H11-O1-C2-C3 -49°; O1-C2-C3-C4 66°; C2-C3-C4-C5 13°; C4-C5-C6-C7 179°; C6-C7-C8-C9 179°", "energy_above_the_lowest_kcal_per_mol": 0.00}
{"conformer": "2", "shape": "H11-O1-C2-C3 66°; O1-C2-C3-C4 175°; C2-C3-C4-C5 117°; C4-C5-C6-C7 -179°; C6-C7-C8-C9 180°", "energy_above_the_lowest_kcal_per_mol": 0.12}
{"conformer": "3", "shape": "H11-O1-C2-C3 -64°; O1-C2-C3-C4 179°; C2-C3-C4-C5 116°; C4-C5-C6-C7 -179°; C6-C7-C8-C9 179°", "energy_above_the_lowest_kcal_per_mol": 0.15}
{"conformer": "4", "shape": "H11-O1-C2-C3 -173°; O1-C2-C3-C4 -69°; C2-C3-C4-C5 9°; C4-C5-C6-C7 -179°; C6-C7-C8-C9 -179°", "energy_above_the_lowest_kcal_per_mol": 0.81}
{"conformer": "5", "shape": "H11-O1-C2-C3 52°; O1-C2-C3-C4 -66°; C2-C3-C4-C5 94°; C4-C5-C6-C7 169°; C6-C7-C8-C9 -47°", "energy_above_the_lowest_kcal_per_mol": 1.35}

**FC(F)(F)c1ccc(CC[C@@H](Cl)Br)cc1**

{"conformer": "1", "shape": "F1-C2-C5-C6 -153°; C7-C8-C9-C10 74°; C8-C9-C10-C11 58°; C9-C10-C11-Cl12 62°", "energy_above_the_lowest_kcal_per_mol": 0.00}
{"conformer": "2", "shape": "F1-C2-C5-C6 -151°; C7-C8-C9-C10 91°; C8-C9-C10-C11 -177°; C9-C10-C11-Cl12 -60°", "energy_above_the_lowest_kcal_per_mol": 0.78}
{"conformer": "3", "shape": "F1-C2-C5-C6 -151°; C7-C8-C9-C10 86°; C8-C9-C10-C11 176°; C9-C10-C11-Cl12 63°", "energy_above_the_lowest_kcal_per_mol": 0.98}
{"conformer": "4", "shape": "F1-C2-C5-C6 151°; C7-C8-C9-C10 86°; C8-C9-C10-C11 176°; C9-C10-C11-Cl12 64°", "energy_above_the_lowest_kcal_per_mol": 1.00}
{"conformer": "5", "shape": "F1-C2-C5-C6 -150°; C7-C8-C9-C10 109°; C8-C9-C10-C11 -66°; C9-C10-C11-Cl12 -49°", "energy_above_the_lowest_kcal_per_mol": 2.55}

**CP(C)[C@@H]1[C@@H](N)[C@@H](Cl)C[C@@H]1Cl**

{"conformer": "1", "shape": "C1-P2-C4-C5 22°; C4-C5-N6-H20 -174°", "energy_above_the_lowest_kcal_per_mol": 0.00}
{"conformer": "2", "shape": "C1-P2-C4-C5 -86°; C4-C5-N6-H20 68°", "energy_above_the_lowest_kcal_per_mol": 0.11}
{"conformer": "3", "shape": "C1-P2-C4-C5 -154°; C4-C5-N6-H20 171°", "energy_above_the_lowest_kcal_per_mol": 1.57}
{"conformer": "4", "shape": "C1-P2-C4-C5 54°; C4-C5-N6-H20 -58°", "energy_above_the_lowest_kcal_per_mol": 2.11}